Electron affinities of radicals (computed, gas phase, 298.15 K, from a machine-learned potential, ±0.5 kcal/mol)

radical	anion	electron affinity (kcal/mol)
[CH2]C(=O)C(=C)COC=CC1CC1	C=C(COC=CC1CC1)C([CH2-])=O	49.3
C=C(COC=CC([NH])=O)C(N)=O	C=C(COC=CC([NH-])=O)C(N)=O	79.0
C=C(COC=CC(N)=O)C([NH])=O	C=C(COC=CC(N)=O)C([NH-])=O	80.0